Conformers of CC(=O)N[C@@H]1C[C@H]1[SiH3] (calculated, isolated molecules, atoms numbered as in the SMILES, hydrogens last, from a machine-learned potential, ±0.4 kJ/mol):

conformer: shape | ΔE (kJ/mol)
1: C1-C2-N4-C5 173°; C2-N4-C5-C6 147° | 0.00
2: C1-C2-N4-C5 -173°; C2-N4-C5-C6 -78° | 1.64
3: C1-C2-N4-C5 -10°; C2-N4-C5-C6 150° | 2.90
4: C1-C2-N4-C5 10°; C2-N4-C5-C6 -81° | 4.51
5: C1-C2-N4-C5 177°; C2-N4-C5-C6 35° | 8.37